Conformers, computed (isolated molecules, atoms numbered as in the SMILES, hydrogens last, machine-learned potential, ±0.004 eV)

O=C(O)CCl:

conformer: shape, energy above the lowest (eV)
1: O1-C2-O3-H6 0°; O1-C2-C4-Cl5 1°, 0.000
2: O1-C2-O3-H6 2°; O1-C2-C4-Cl5 -118°, 0.016
3: O1-C2-O3-H6 180°; O1-C2-C4-Cl5 -180°, 0.049
4: O1-C2-O3-H6 180°; O1-C2-C4-Cl5 0°, 0.249

8
O=C(O)CCl conformer 1, 0.000 eV
O -1.5447 -0.6034 0.4218
C -0.5787 -0.1741 -0.1366
O -0.5244 0.0769 -1.4610
C 0.7544 0.1754 0.4812
Cl 0.7926 -0.1356 2.2114
H -1.3893 -0.1568 -1.8203
H 0.9587 1.2279 0.3054
H 1.5314 -0.4103 -0.0018

8
O=C(O)CCl conformer 2, 0.016 eV
O 0.7261 -1.1864 -1.0630
C 0.3130 -0.2027 -0.5119
O 0.3109 1.0185 -1.0666
C -0.2328 -0.1876 0.8932
Cl -1.9398 0.3035 0.8998
H 0.6679 0.9164 -1.9577
H -0.1624 -1.1861 1.3051
H 0.3171 0.5243 1.5011

8
O=C(O)CCl conformer 3, 0.049 eV
O 1.6792 0.8144 -0.5258
C 0.7732 0.3473 0.1011
O 0.7968 0.2506 1.4314
C -0.4579 -0.1593 -0.6357
Cl -1.7324 -0.8283 0.4135
H -0.0281 -0.1525 1.7349
H -0.1471 -0.9382 -1.3236
H -0.8838 0.6661 -1.1958

8
O=C(O)CCl conformer 4, 0.249 eV
O 1.5329 -0.9714 0.5575
C 0.7994 -0.1191 0.1701
O 1.2636 1.1170 -0.1349
C -0.6992 -0.2585 -0.0358
Cl -1.2881 -1.8654 0.3606
H 0.5491 1.6861 -0.4351
H -1.2167 0.4626 0.5940
H -0.9409 -0.0513 -1.0765

O=C(O)Cc1ccncc1:

1: O1-C2-O3-H11 -1°; O1-C2-C4-C5 90°; C2-C4-C5-C6 -69°, 0.000
2: O1-C2-O3-H11 1°; O1-C2-C4-C5 15°; C2-C4-C5-C6 116°, 0.007
3: O1-C2-O3-H11 0°; O1-C2-C4-C5 52°; C2-C4-C5-C6 -64°, 0.013
4: O1-C2-O3-H11 177°; O1-C2-C4-C5 -159°; C2-C4-C5-C6 -92°, 0.173
5: O1-C2-O3-H11 180°; O1-C2-C4-C5 0°; C2-C4-C5-C6 -90°, 0.242

17
O=C(O)Cc1ccncc1 conformer 1, 0.000 eV
O 0.1400 2.1368 2.0802
C 0.4978 1.9856 0.9427
O 0.1951 2.8507 -0.0445
C 1.2880 0.8083 0.4305
C 0.3448 -0.2747 -0.0329
C -0.4287 -0.9848 0.8813
C -1.2919 -1.9652 0.4112
N -1.4322 -2.2779 -0.8804
C -0.6892 -1.5889 -1.7476
C 0.2022 -0.5872 -1.3787
H -0.3491 3.5415 0.3546
H 1.9008 0.4461 1.2525
H 1.9266 1.1258 -0.3899
H -0.3657 -0.7728 1.9399
H -1.9010 -2.5303 1.1046
H -0.8111 -1.8498 -2.7910
H 0.7735 -0.0632 -2.1324

17
O=C(O)Cc1ccncc1 conformer 2, 0.007 eV
O -0.7533 -2.3808 -0.2875
C -1.6122 -1.5521 -0.1630
O -2.9225 -1.8225 -0.3377
C -1.4173 -0.1067 0.2283
C 0.0035 0.3595 0.1248
C 0.3663 1.3513 -0.7775
C 1.6930 1.7639 -0.8360
N 2.6598 1.2595 -0.0688
C 2.3026 0.3021 0.7930
C 1.0069 -0.1760 0.9269
H -2.9780 -2.7614 -0.5559
H -1.7791 -0.0173 1.2554
H -2.0784 0.5037 -0.3846
H -0.3696 1.8042 -1.4281
H 1.9913 2.5375 -1.5317
H 3.0968 -0.1031 1.4063
H 0.7901 -0.9620 1.6360

17
O=C(O)Cc1ccncc1 conformer 3, 0.013 eV
O -2.6620 0.1293 0.2879
C -2.0602 -0.8955 0.1124
O -2.4594 -2.0755 0.6254
C -0.8008 -1.0372 -0.7098
C 0.2620 -0.0538 -0.2978
C 0.0821 1.3195 -0.4389
C 1.1025 2.1733 -0.0432
N 2.2651 1.7614 0.4721
C 2.4263 0.4446 0.6051
C 1.4662 -0.4927 0.2393
H -3.2731 -1.8964 1.1145
H -0.4320 -2.0564 -0.6370
H -1.0911 -0.8538 -1.7457
H -0.8400 1.7175 -0.8361
H 0.9831 3.2439 -0.1456
H 3.3697 0.1199 1.0246
H 1.6616 -1.5480 0.3730

17
O=C(O)Cc1ccncc1 conformer 4, 0.173 eV
O -2.9685 -0.2854 1.9961
C -1.8761 -0.0364 1.5771
O -0.8139 0.0068 2.4044
C -1.6204 0.2928 0.1094
C -0.2071 0.0911 -0.3531
C 0.7267 1.1236 -0.3122
C 2.0369 0.8705 -0.7067
N 2.4658 -0.3191 -1.1298
C 1.5649 -1.3053 -1.1679
C 0.2364 -1.1536 -0.7933
H -0.0100 0.1734 1.8990
H -1.9166 1.3349 -0.0202
H -2.3160 -0.3140 -0.4651
H 0.4406 2.1164 0.0097
H 2.7740 1.6624 -0.6853
H 1.9259 -2.2642 -1.5155
H -0.4424 -1.9939 -0.8467

C#CCC(=O)OC(=O)CC:

1: C2-C3-C4-O5 141°; C3-C4-O6-C7 -43°; C4-O6-C7-O8 -19°; O6-C7-C9-C10 177°, 0.000
2: C2-C3-C4-O5 136°; C3-C4-O6-C7 -45°; C4-O6-C7-O8 -13°; O6-C7-C9-C10 -69°, 0.037
3: C2-C3-C4-O5 -141°; C3-C4-O6-C7 45°; C4-O6-C7-O8 18°; O6-C7-C9-C10 -63°, 0.046
4: C2-C3-C4-O5 -2°; C3-C4-O6-C7 -172°; C4-O6-C7-O8 -149°; O6-C7-C9-C10 160°, 0.074
5: C2-C3-C4-O5 19°; C3-C4-O6-C7 -39°; C4-O6-C7-O8 -9°; O6-C7-C9-C10 180°, 0.078

18
C#CCC(=O)OC(=O)CC conformer 1, 0.000 eV
C -0.1231 2.5238 -0.9264
C -0.0648 1.5400 -1.6182
C -0.0108 0.3394 -2.4447
C -0.8927 -0.7899 -1.9456
O -1.5194 -1.5046 -2.6611
O -1.0275 -0.9213 -0.5753
C 0.0738 -0.7873 0.2364
O 1.1946 -0.8878 -0.1713
C -0.3517 -0.5558 1.6538
C 0.8259 -0.4847 2.6070
H -0.1680 3.4015 -0.3306
H -0.3377 0.5507 -3.4600
H 1.0114 -0.0361 -2.4839
H -0.9360 0.3659 1.6591
H -1.0460 -1.3540 1.9189
H 1.3964 -1.4104 2.5896
H 1.4987 0.3235 2.3298
H 0.4768 -0.3128 3.6227

18
C#CCC(=O)OC(=O)CC conformer 2, 0.037 eV
C -2.2576 -0.0703 -1.1926
C -1.5379 -1.0043 -0.9493
C -0.6798 -2.1423 -0.6402
C 0.0742 -1.9969 0.6667
O 0.1930 -2.8711 1.4650
O 0.5762 -0.7410 0.9714
C 1.2306 -0.0043 0.0135
O 1.5992 -0.4702 -1.0264
C 1.4317 1.4032 0.4881
C 0.1105 2.1654 0.5692
H -2.8975 0.7468 -1.4163
H 0.0556 -2.2755 -1.4329
H -1.2647 -3.0546 -0.5513
H 2.1194 1.8790 -0.2055
H 1.8976 1.3608 1.4722
H 0.2900 3.1787 0.9210
H -0.5768 1.6770 1.2561
H -0.3637 2.2195 -0.4087

18
C#CCC(=O)OC(=O)CC conformer 3, 0.046 eV
C -2.3203 -0.8978 -1.5996
C -1.2407 -0.5480 -2.0018
C 0.0683 -0.1124 -2.4753
C 0.7235 0.9320 -1.5912
O 1.3534 1.8517 -2.0070
O 0.4850 0.8357 -0.2309
C 0.5557 -0.3917 0.3850
O 1.1060 -1.3311 -0.1139
C -0.0836 -0.3396 1.7384
C 0.6360 0.6288 2.6755
H -3.2746 -1.2156 -1.2600
H 0.7437 -0.9660 -2.5273
H -0.0031 0.3301 -3.4660
H -0.0726 -1.3521 2.1326
H -1.1191 -0.0277 1.5999
H 1.6757 0.3358 2.8106
H 0.1539 0.6265 3.6503
H 0.6127 1.6414 2.2808

18
C#CCC(=O)OC(=O)CC conformer 4, 0.074 eV
C 2.2166 1.6753 3.5129
C 1.4298 1.7798 2.6089
C 0.4728 1.9122 1.5208
C 0.5791 0.8046 0.4953
O 1.3685 -0.0908 0.4938
O -0.3645 1.0225 -0.4648
C -0.6515 0.0854 -1.4727
O -1.0166 0.5233 -2.5168
C -0.5681 -1.3699 -1.1102
C -1.3546 -2.2276 -2.0868
H 2.9150 1.5774 4.3061
H -0.5505 1.9201 1.8980
H 0.6081 2.8581 0.9945
H 0.4864 -1.6400 -1.0979
H -0.9157 -1.4951 -0.0846
H -1.2522 -3.2772 -1.8208
H -0.9913 -2.0884 -3.1016
H -2.4115 -1.9696 -2.0743

C#CCC(=O)OC(=O)CC(=O)OC:

1: C2-C3-C4-O5 -8°; C3-C4-O6-C7 155°; C4-O6-C7-O8 161°; O6-C7-C9-C10 -46°; C7-C9-C10-O11 -2°, 0.000
2: C2-C3-C4-O5 -127°; C3-C4-O6-C7 156°; C4-O6-C7-O8 157°; O6-C7-C9-C10 -48°; C7-C9-C10-O11 17°, 0.040
3: C2-C3-C4-O5 -125°; C3-C4-O6-C7 157°; C4-O6-C7-O8 157°; O6-C7-C9-C10 -46°; C7-C9-C10-O11 10°, 0.041
4: C2-C3-C4-O5 16°; C3-C4-O6-C7 -44°; C4-O6-C7-O8 -20°; O6-C7-C9-C10 -76°; C7-C9-C10-O11 -7°, 0.045
5: C2-C3-C4-O5 -140°; C3-C4-O6-C7 45°; C4-O6-C7-O8 14°; O6-C7-C9-C10 -79°; C7-C9-C10-O11 -10°, 0.080

C#CCC(=O)OC(=O)CC(C)(C)C:

1: C2-C3-C4-O5 143°; C3-C4-O6-C7 -44°; C4-O6-C7-O8 -20°; O6-C7-C9-C10 180°; C7-C9-C10-C11 -61°, 0.000
2: C2-C3-C4-O5 132°; C3-C4-O6-C7 -44°; C4-O6-C7-O8 -5°; O6-C7-C9-C10 -90°; C7-C9-C10-C11 -175°, 0.014
3: C2-C3-C4-O5 143°; C3-C4-O6-C7 -49°; C4-O6-C7-O8 -14°; O6-C7-C9-C10 93°; C7-C9-C10-C11 -60°, 0.015
4: C2-C3-C4-O5 128°; C3-C4-O6-C7 149°; C4-O6-C7-O8 -19°; O6-C7-C9-C10 97°; C7-C9-C10-C11 -177°, 0.063
5: C2-C3-C4-O5 1°; C3-C4-O6-C7 -76°; C4-O6-C7-O8 1°; O6-C7-C9-C10 -175°; C7-C9-C10-C11 -63°, 0.082

C#CCC(=O)OC(=O)CC(N)=O:

1: C2-C3-C4-O5 9°; C3-C4-O6-C7 -153°; C4-O6-C7-O8 -162°; O6-C7-C9-C10 42°; C7-C9-C10-N11 -166°, 0.000
2: C2-C3-C4-O5 -10°; C3-C4-O6-C7 152°; C4-O6-C7-O8 163°; O6-C7-C9-C10 -45°; C7-C9-C10-N11 173°, 0.000
3: C2-C3-C4-O5 7°; C3-C4-O6-C7 -153°; C4-O6-C7-O8 -159°; O6-C7-C9-C10 53°; C7-C9-C10-N11 153°, 0.001
4: C2-C3-C4-O5 122°; C3-C4-O6-C7 148°; C4-O6-C7-O8 -21°; O6-C7-C9-C10 -169°; C7-C9-C10-N11 -20°; hydrogen bond N11-H···O8 1.99 Å, 0.014
5: C2-C3-C4-O5 2°; C3-C4-O6-C7 171°; C4-O6-C7-O8 139°; O6-C7-C9-C10 -141°; C7-C9-C10-N11 -37°; hydrogen bond N11-H···O8 2.04 Å, 0.027

19
C#CCC(=O)OC(=O)CC(N)=O conformer 1, 0.000 eV
C 1.6995 2.9238 2.1831
C 0.8286 2.5464 1.4437
C -0.2330 2.0999 0.5544
C 0.2016 1.0230 -0.4039
O 1.2333 0.4209 -0.3996
O -0.7892 0.8330 -1.3303
C -0.9700 -0.3783 -1.9664
O -1.6140 -0.3905 -2.9687
C -0.3839 -1.6226 -1.3442
C -0.5529 -1.7139 0.1614
N 0.2126 -2.6607 0.7547
O -1.3533 -1.0326 0.7733
H 2.4711 3.2546 2.8325
H -0.6427 2.9281 -0.0234
H -1.0638 1.6702 1.1191
H -0.9049 -2.4578 -1.8094
H 0.6698 -1.6813 -1.6113
H 0.9988 -3.0579 0.2772
H 0.1925 -2.7043 1.7579

19
C#CCC(=O)OC(=O)CC(N)=O conformer 2, 0.000 eV
C -0.7811 1.7386 -3.5947
C -0.0062 1.4221 -2.7304
C 0.9423 1.0455 -1.6932
C 0.5640 -0.2183 -0.9678
O -0.4681 -0.8146 -1.0390
O 1.6249 -0.6167 -0.1954
C 1.4527 -1.3456 0.9618
O 2.3983 -1.9197 1.4058
C 0.0982 -1.3458 1.6267
C -0.5535 0.0224 1.7318
N -1.8233 -0.0046 2.2001
O 0.0277 1.0562 1.4632
H -1.4671 2.0126 -4.3568
H 1.9458 0.9210 -2.0991
H 1.0082 1.8152 -0.9208
H 0.2571 -1.7449 2.6269
H -0.5579 -2.0228 1.0819
H -2.3340 -0.8634 2.2700
H -2.3281 0.8626 2.2290

19
C#CCC(=O)OC(=O)CC(N)=O conformer 3, 0.001 eV
C 3.7731 -1.3429 1.3269
C 2.5723 -1.3142 1.3964
C 1.1198 -1.2960 1.4861
C 0.5165 0.0387 1.1386
O 1.0745 0.9995 0.7057
O -0.8219 0.0123 1.4621
C -1.7428 0.8056 0.8201
O -2.7774 1.0304 1.3701
C -1.4281 1.2897 -0.5737
C -1.0583 0.1768 -1.5430
N -1.3276 0.4628 -2.8379
O -0.5507 -0.8715 -1.1955
H 4.8322 -1.3641 1.2633
H 0.7829 -1.5693 2.4860
H 0.6742 -2.0122 0.7939
H -2.3097 1.8269 -0.9132
H -0.5838 1.9762 -0.5293
H -1.0347 -0.1930 -3.5388
H -1.7105 1.3445 -3.1177

19
C#CCC(=O)OC(=O)CC(N)=O conformer 4, 0.014 eV
C -2.2365 1.8987 -2.4287
C -1.0458 1.7459 -2.5125
C 0.3944 1.5303 -2.6130
C 0.8354 0.3361 -1.7998
O 1.4046 -0.6222 -2.2092
O 0.5564 0.5490 -0.4567
C 0.2426 -0.5210 0.3494
O -0.1541 -1.5631 -0.0810
C 0.4020 -0.1110 1.7857
C 0.3633 -1.1754 2.8750
N -0.2117 -2.3564 2.5688
O 0.8000 -0.8996 3.9753
H -3.2870 2.0363 -2.3606
H 0.6932 1.3542 -3.6430
H 0.9258 2.4074 -2.2399
H -0.3950 0.6036 2.0037
H 1.3329 0.4390 1.8999
H -0.4246 -2.5818 1.6123
H -0.1958 -3.0701 3.2743